Geometry, computed (isolated molecules, Å, at the energy minimum)

40
C13H19NO7
H -2.1369 0.4446 4.9006
C -0.5602 -1.9216 0.8070
H 1.6069 3.0640 -0.0077
H 1.8515 0.8845 -1.0195
C 1.3585 0.3588 -0.2030
C 0.7900 0.5319 2.2647
H -2.4593 -2.7727 1.1855
O 0.6742 3.2835 1.7567
O -0.3555 0.3432 -3.9775
H -1.5217 1.3938 -1.1059
H 0.8930 1.1756 3.1369
O 0.5599 -2.2675 1.1269
C 1.5555 1.1383 1.1002
C 1.2404 2.6095 0.9294
H -1.9663 -0.3876 0.3598
H -1.8728 -0.3725 -2.9403
H 1.1962 -0.4482 2.5052
C 0.2977 -0.1174 -3.0717
H -2.0220 -2.7284 -0.5199
C -0.3512 -0.6725 -1.8147
H -1.2387 1.6609 4.0501
H 2.6301 1.1194 1.3196
H -1.2454 -3.9237 0.5642
C -0.1137 0.1836 -0.5507
C -0.6897 0.4039 1.8876
C -1.5045 -0.1255 3.0501
H 2.0353 1.3108 -4.4034
O -1.7426 -0.7214 -2.0472
H -1.0551 1.4090 1.6650
C 2.2521 0.2538 -4.2789
H 0.0449 -1.6791 -1.6516
H 1.8929 -0.2933 -5.1458
H 1.8214 -0.6212 -0.1047
C -1.6389 -2.9149 0.4847
N -1.6406 0.7433 4.0818
H 3.3122 0.0898 -4.1296
O -0.6097 1.4907 -0.8098
O 1.6183 -0.2424 -3.0879
O -1.9961 -1.2410 3.0662
C -0.9104 -0.4421 0.6277

Structure: COC(=O)[C@H](O)[C@]1(O)C[C@@H](C=O)C[C@H](C(N)=O)[C@@H]1C(C)=O

27
C11H16
H 0.5935 2.9287 -0.1606
H -3.6469 -2.0054 0.6256
C -1.7623 -1.0621 0.4954
C 0.3676 1.9677 -0.6229
H -2.0738 -2.0612 2.3651
H -0.1703 2.1700 -1.5529
H 0.2615 -1.9295 -1.1277
C 2.5437 1.1177 0.1916
C -2.9651 -1.4117 0.0319
H 3.8727 0.9103 2.0174
H 0.8437 0.0279 -2.5359
C -1.3030 -1.4808 1.8627
C 1.3626 -0.1323 -1.5868
H 2.2925 -0.6563 -1.8073
H -1.0671 -0.6158 2.4836
C 1.6739 1.2445 -0.9817
H 0.0111 0.9710 1.2429
H 1.0263 -1.1680 0.2616
H -0.3996 -2.0892 1.8067
H 2.2105 1.8391 -1.7243
C -0.8252 -0.2328 -0.3452
C -0.5092 1.1237 0.2942
H -1.3334 -0.0375 -1.2964
H -3.2944 -1.1106 -0.9536
H -1.4376 1.6532 0.5150
C 0.4819 -0.9662 -0.6642
C 3.2464 1.0055 1.1658

Structure: C#C[C@@H]1CC[C@H](C(=C)C)CC1

27
C11H16
C -0.0868 -1.4840 -1.1390
H 1.2571 1.1234 1.4790
C -1.9416 2.1558 0.8906
C 0.6221 0.3522 1.0397
C 0.5632 -2.0029 0.1486
C -0.8869 -0.2141 -0.8749
H 0.4637 3.2985 -1.3328
H -1.6464 1.8613 1.8985
C 1.3417 -3.2142 -0.1058
H -1.3275 0.1525 -1.8036
C 2.0059 -4.1937 -0.3378
H -2.3987 3.1413 0.9458
H 2.2624 -0.6925 0.1079
C 1.4325 -0.9125 0.7846
H -1.7141 -0.4473 -0.1980
H -2.7007 1.4466 0.5587
H 0.8016 1.0878 -0.9549
H -0.2354 -2.2551 0.8544
C -0.3859 3.2876 -0.6630
H 2.5852 -5.0604 -0.5357
H 1.8668 -1.2850 1.7127
H -0.9178 4.2183 -0.5177
H -0.1643 0.1318 1.7677
C -0.7628 2.1679 -0.0403
C -0.0116 0.8775 -0.2517
H 0.7026 -1.2817 -1.8676
H -0.7242 -2.2590 -1.5652

Structure: C#C[C@@H]1CC[C@@H](C(=C)C)CC1

13
C7H3N3
C -1.2282 -0.4731 -0.8254
C -0.2700 0.0960 0.0719
H 1.4336 -0.8767 -0.8260
C -2.0139 -0.9694 -1.5989
H 3.0042 0.2101 0.8352
N -3.6725 -1.9953 -3.2178
N 0.0619 1.4829 1.8757
C 1.9391 0.3843 0.8532
N -0.7658 0.9170 1.0085
H 1.9694 1.7293 2.5469
C 1.0890 -0.2081 -0.0515
C 1.3681 1.2270 1.8030
C -2.9148 -1.5240 -2.4747

Structure: N#CC#Cc1cccnn1

15
C4H8Br2O
H 1.0531 -1.3232 2.0763
H 0.8266 0.9431 2.3648
C 0.2271 -0.7604 1.6356
O 0.0037 0.4509 2.3410
H 0.0960 -0.1769 -2.5431
H 0.6864 -1.4699 -0.3428
H -1.1527 1.0886 -2.4456
H -0.6816 -1.3456 1.7598
C 0.5034 -0.5190 0.1622
Br -2.1908 -0.9405 -0.6838
H -0.9532 1.0684 0.0542
Br 1.0812 2.0307 -1.9503
C -0.2951 0.6463 -1.9530
H 1.4109 0.0836 0.0639
C -0.6150 0.2239 -0.5392

Structure: OCC[C@H](Br)CBr

21
C7H8F3NO2
H 1.9776 1.5317 -0.0390
C 2.0287 0.5007 -0.3920
H 2.9475 0.4091 -0.9750
F -3.0331 0.0885 1.9580
C 2.0890 -0.4209 0.7963
H -0.1440 2.0740 -1.4913
O 0.3601 -0.8580 -1.4209
C 0.8691 0.2376 -1.3430
F -2.6556 0.0474 -0.1649
C 0.4052 1.4065 -2.1586
H 1.2493 1.9645 -2.5620
H 3.0590 -0.8357 1.0543
C -2.6006 -0.6761 0.9546
H -1.2522 -1.8169 2.1289
N 1.1188 -0.7394 1.5535
O -0.3501 1.0121 1.3076
F -3.4783 -1.6817 0.8185
H -0.9619 -1.9015 0.3927
C -1.2258 -1.2325 1.2109
C -0.1521 -0.1794 1.3264
H -0.2506 1.0704 -2.9549

Structure: CC(=O)C/C=N\C(=O)CC(F)(F)F